Conformers of C1CC[C@@H]2CCC[C@@H]3OCCCC[C@]23CC1, calculated (isolated molecules, atoms numbered as in the SMILES, hydrogens last, machine-learned potential, ±0.1 kcal/mol)

conformer	shape	ΔE (kcal/mol)
1	C3 on C4 equatorial; O9 on C8 equatorial; C13 on C14 axial; C15 on C14 equatorial	0.00
2	C3 on C4 equatorial; O9 on C8 equatorial; C13 on C14 axial; C15 on C14 equatorial	0.48
3	C3 on C4 equatorial; O9 on C8 equatorial; C13 on C14 axial; C15 on C14 equatorial	1.25
4	C3 on C4 equatorial; O9 on C8 equatorial; C13 on C14 axial; C15 on C14 equatorial	1.46
5	C3 on C4 equatorial; O9 on C8 equatorial; C13 on C14 axial; C15 on C14 equatorial	2.96